Computed positions (Å) and forces (kcal/mol/Å, ±0.2), one bond to hydrogen stretched or pressed. Atoms in the order of the SMILES, hydrogens last

| molecule | bond | relaxed length (Å) | length (Å) | force on H, away from its neighbour (kcal/mol/Å) | energy above the relaxed shape (kcal/mol) |
| --- | --- | --- | --- | --- | --- |
| N#CCC[C@H](Br)OC(F)(F)F | C3–H12 | 1.089 | 1.001 | 86.7 | 3.5 |
| CS(=O)(=O)c1cccnc1CCl | C11–H20 | 1.082 | 1.297 | -96.4 | 12.7 |

N#CCC[C@H](Br)OC(F)(F)F

atom x y z Fx Fy Fz
N1 -1.453 -2.604 -0.802 -0.1 0.4 0.4
C2 -1.340 -1.821 0.041 0.6 -2.1 -0.5
C3 -1.129 -0.824 1.092 41.4 -67.8 19.5
C4 0.359 -0.512 1.277 1.2 -1.7 0.3
C5 0.969 0.077 0.028 -0.3 0.0 -0.4
Br6 2.881 0.319 0.290 0.1 0.0 0.1
O7 0.346 1.323 -0.210 -0.4 -0.1 0.5
C8 0.145 1.652 -1.507 0.1 0.7 0.1
F9 -0.370 2.863 -1.535 -0.1 0.1 0.2
F10 -0.707 0.812 -2.097 -0.2 -0.5 -0.4
F11 1.266 1.639 -2.217 0.2 -0.2 -0.2
H12 -1.634 0.007 0.853 -43.6 72.1 -20.4
H13 -1.542 -1.210 2.022 0.7 -1.2 0.5
H14 0.906 -1.417 1.533 0.2 0.3 0.1
H15 0.481 0.201 2.090 -0.1 0.0 0.1
H16 0.868 -0.577 -0.836 0.1 -0.1 0.2

CS(=O)(=O)c1cccnc1CCl

atom x y z Fx Fy Fz
C1 -1.829 -1.036 -1.480 0.6 -0.6 0.5
S2 -1.799 -0.394 0.162 1.2 -1.6 -0.5
O3 -2.245 -1.431 1.044 -0.2 0.2 0.2
O4 -2.459 0.878 0.163 -3.3 -0.5 1.1
C5 -0.069 -0.147 0.501 0.4 -0.1 0.2
C6 0.536 -1.091 1.325 -0.5 0.1 -0.2
C7 1.873 -0.934 1.651 0.7 -0.1 0.4
C8 2.545 0.169 1.142 -0.6 -0.1 -0.3
N9 1.975 1.082 0.357 -0.7 0.9 -0.2
C10 0.687 0.936 0.029 -3.9 -0.7 0.0
C11 0.159 2.012 -0.871 -84.3 14.6 5.5
Cl12 0.453 1.567 -2.587 -0.8 0.2 1.9
H13 -2.879 -1.222 -1.697 -0.5 0.0 -0.1
H14 -1.264 -1.964 -1.501 -0.3 0.5 0.0
H15 -1.414 -0.303 -2.165 0.2 0.4 -0.2
H16 -0.053 -1.913 1.706 0.0 -0.1 0.1
H17 2.380 -1.640 2.292 -0.2 0.1 -0.2
H18 3.587 0.336 1.378 0.3 0.1 0.0
H19 0.720 2.922 -0.691 -2.9 0.5 -0.3
H20 -1.117 2.205 -0.737 95.1 -14.0 -7.8